Proton affinities (computed, isolated molecules, 298.15 K, ±0.03 eV):

CN(C)C(Br)NC(=O)c1ccccc1

| ion formed | atom | proton affinity (eV) |
| --- | --- | --- |
| C[NH+](C)C(Br)NC(=O)c1ccccc1 | N | 9.720 |
| CN(C)C(Br)NC(=[OH+])c1ccccc1 | O | 9.579 |

CN(C)C(C#N)NC(=O)c1ccccc1

| ion formed | atom | proton affinity (eV) |
| --- | --- | --- |
| C[NH+](C)C(C#N)NC(=O)c1ccccc1 | N | 9.706 |
| CN(C)C(C#N)NC(=[OH+])c1ccccc1 | O | 9.489 |

CN(C)C(C=O)NC(=O)c1ccccc1

| ion formed | atom | proton affinity (eV) |
| --- | --- | --- |
| C[NH+](C)C(C=O)NC(=O)c1ccccc1 | N | 9.812 |
| CN(C)C(C=O)NC(=[OH+])c1ccccc1 | O | 9.692 |

CN(C)C(CN)NC(=O)c1ccccc1

| ion formed | atom | proton affinity (eV) |
| --- | --- | --- |
| C[NH+](C)C(CN)NC(=O)c1ccccc1 | N | 10.328 |
| CN(C)C(C[NH3+])NC(=O)c1ccccc1 | N | 10.227 |
| CN(C)C(CN)NC(=[OH+])c1ccccc1 | O | 10.110 |

CN(C)C(F)NC(=O)c1ccccc1

| ion formed | atom | proton affinity (eV) |
| --- | --- | --- |
| C[NH+](C)C(F)NC(=O)c1ccccc1 | N | 9.881 |
| CN(C)C(F)NC(=[OH+])c1ccccc1 | O | 9.682 |

CN(C)C(NC(=O)c1ccccc1)C(=O)O

| ion formed | atom | proton affinity (eV) |
| --- | --- | --- |
| C[NH+](C)C(NC(=O)c1ccccc1)C(=O)O | N | 9.921 |
| CN(C)C(NC(=[OH+])c1ccccc1)C(=O)O | O | 9.367 |

CN(C)C(NC(=O)c1ccccc1)C(C)(C)C

| ion formed | atom | proton affinity (eV) |
| --- | --- | --- |
| C[NH+](C)C(NC(=O)c1ccccc1)C(C)(C)C | N | 10.257 |
| CN(C)C(NC(=[OH+])c1ccccc1)C(C)(C)C | O | 9.618 |

CN(C)C(NC(=O)c1ccccc1)C(F)(F)F

| ion formed | atom | proton affinity (eV) |
| --- | --- | --- |
| C[NH+](C)C(NC(=O)c1ccccc1)C(F)(F)F | N | 9.761 |
| CN(C)C(NC(=[OH+])c1ccccc1)C(F)(F)F | O | 9.219 |

CN(C)C(NC(=O)c1ccccc1)[N+](=O)[O-]

| ion formed | atom | proton affinity (eV) |
| --- | --- | --- |
| C[NH+](C)C(NC(=O)c1ccccc1)[N+](=O)[O-] | N | 9.511 |
| CN(C)C(NC(=[OH+])c1ccccc1)[N+](=O)[O-] | O | 9.447 |

CN(C)C(O)NC(=O)c1ccccc1

| ion formed | atom | proton affinity (eV) |
| --- | --- | --- |
| C[NH+](C)C(O)NC(=O)c1ccccc1 | N | 10.005 |
| CN(C)C(O)NC(=[OH+])c1ccccc1 | O | 9.793 |

CN(C)C(S)NC(=O)c1ccccc1

| ion formed | atom | proton affinity (eV) |
| --- | --- | --- |
| C[NH+](C)C(S)NC(=O)c1ccccc1 | N | 10.105 |
| CN(C)C(S)NC(=[OH+])c1ccccc1 | O | 9.430 |

CN(C)CNC(=O)c1ccccc1

| ion formed | atom | proton affinity (eV) |
| --- | --- | --- |
| C[NH+](C)CNC(=O)c1ccccc1 | N | 10.190 |
| CN(C)CNC(=[OH+])c1ccccc1 | O | 9.500 |